Proton affinities (calculated, gas phase, 298.15 K, machine-learned potential, ±0.6 kcal/mol):

O=[N+]([O-])c1ccnc(C(F)(F)F)n1

ion formed,atom,proton affinity (kcal/mol)
O=[N+]([O-])c1cc[nH+]c(C(F)(F)F)n1,N,191.3
O=[N+]([O-])c1ccnc(C(F)(F)F)[nH+]1,N,191.1

O=[N+]([O-])c1ccncn1

ion formed,atom,proton affinity (kcal/mol)
O=[N+]([O-])c1cc[nH+]cn1,N,198.5
O=[N+]([O-])c1ccnc[nH+]1,N,198.4

O=[N+]([O-])c1nccc(-c2ccccc2)n1

ion formed,atom,proton affinity (kcal/mol)
O=[N+]([O-])c1nc(-c2ccccc2)cc[nH+]1,N,212.0
O=[N+]([O-])c1nccc(-c2ccccc2)[nH+]1,N,210.2